Calculated proton affinities (gas phase, 298.15 K, machine-learned potential, ±0.5 kcal/mol)

N#COc1cn[nH]c1:

ion formed	atom	proton affinity (kcal/mol)
N#COc1c[nH][nH+]c1	N	200.0
[NH+]#COc1cn[nH]c1	N	188.1
N#C[OH+]c1cn[nH]c1	O	139.7

N#COc1cn[nH]n1:

ion formed	atom	proton affinity (kcal/mol)
[NH+]#COc1cn[nH]n1	N	187.0
N#COc1c[nH+][nH]n1	N	184.6
N#COc1cn[nH][nH+]1	N	182.9
N#C[OH+]c1cn[nH]n1	O	133.3

N#COc1ncncn1:

ion formed	atom	proton affinity (kcal/mol)
N#COc1nc[nH+]cn1	N	192.1
[NH+]#COc1ncncn1	N	187.2
N#COc1ncnc[nH+]1	N	187.1
N#C[OH+]c1ncncn1	O	138.6

N#COc1nnco1:

ion formed	atom	proton affinity (kcal/mol)
N#COc1n[nH+]co1	N	189.3
N#COc1[nH+]nco1	N	188.7
[NH+]#COc1nnco1	N	177.6
N#C[OH+]c1nnco1	O	118.1

N#COc1nnns1:

ion formed	atom	proton affinity (kcal/mol)
N#COc1n[nH+]ns1	N	184.2
N#COc1[nH+]nns1	N	182.6
[NH+]#COc1nnns1	N	177.5
N#COc1nn[nH+]s1	N	177.4
N#C[OH+]c1nnns1	O	119.0

N#Cc1ccnnc1:

ion formed	atom	proton affinity (kcal/mol)
N#Cc1cc[nH+]nc1	N	206.4
N#Cc1ccn[nH+]c1	N	205.6
[NH+]#Cc1ccnnc1	N	179.0

N#Cc1ccsc1N:

ion formed	atom	proton affinity (kcal/mol)
[NH+]#Cc1ccsc1N	N	200.4
N#Cc1ccsc1[NH3+]	N	195.2

N#Cc1cn[nH]c1:

ion formed	atom	proton affinity (kcal/mol)
N#Cc1c[nH][nH+]c1	N	198.1
[NH+]#Cc1cn[nH]c1	N	193.2

N#Cc1cn[nH]n1:

ion formed	atom	proton affinity (kcal/mol)
[NH+]#Cc1cn[nH]n1	N	184.8
N#Cc1c[nH+][nH]n1	N	183.1
N#Cc1cn[nH][nH+]1	N	182.1

N#Cc1cncnn1:

ion formed	atom	proton affinity (kcal/mol)
N#Cc1cnc[nH+]n1	N	194.7
N#Cc1cncn[nH+]1	N	191.0
N#Cc1c[nH+]cnn1	N	184.7
[NH+]#Cc1cncnn1	N	177.8

N#Cc1cnncn1:

ion formed	atom	proton affinity (kcal/mol)
N#Cc1cn[nH+]cn1	N	196.1
N#Cc1c[nH+]ncn1	N	192.8
N#Cc1cnnc[nH+]1	N	184.0
[NH+]#Cc1cnncn1	N	174.8

N#Cc1cnnnc1:

ion formed	atom	proton affinity (kcal/mol)
N#Cc1cn[nH+]nc1	N	197.7
N#Cc1cnn[nH+]c1	N	193.0
[NH+]#Cc1cnnnc1	N	172.5